Isomers, calculated (gas phase, 298.15 K)

C3H5BrO (±0.6 kJ/mol)

| isomer | relative enthalpy (kJ/mol) |
| --- | --- |
| CO/C=C/Br | 0 |
| CO/C=C\Br | 3 |

C9H16O2 (±0.9 kJ/mol)

| isomer | relative enthalpy (kJ/mol) |
| --- | --- |
| CC(=O)C[C@@H]1CC[C@H]1CCO | 0 |
| CC(=O)C[C@@H]1CC[C@@H]1CCO | 9 |

C10H10O4S (±1 kJ/mol)

| isomer | relative enthalpy (kJ/mol) |
| --- | --- |
| CC(=O)OCOC(=O)/C=C/c1cccs1 | 0 |
| CC(=O)OCOC(=O)/C=C\c1cccs1 | 16 |

C16H30O3Si (±1.3 kJ/mol)

| isomer | relative enthalpy (kJ/mol) |
| --- | --- |
| C[Si](C)(C)[C@@H]1COCC[C@@H]1[C@H](O)[C@@H]1CO[C@H]2CC[C@H]2C1 | 0 |
| C[Si](C)(C)[C@@H]1COCC[C@@H]1[C@@H](O)[C@H]1CO[C@@H]2CC[C@@H]2C1 | 8 |
| C[Si](C)(C)[C@@H]1COCC[C@@H]1[C@H](O)[C@@H]1CO[C@@H]2CC[C@H]2C1 | 32 |
| C[Si](C)(C)[C@@H]1COCC[C@@H]1[C@@H](O)[C@H]1CO[C@@H]2CC[C@H]2C1 | 41 |

C19H27N3S (±1.4 kJ/mol)

| isomer | relative enthalpy (kJ/mol) |
| --- | --- |
| C[C@@H](N[C@@]1(Cc2ccsc2)CCCCNC1)c1cccc(N)c1 | 0 |
| C[C@@H](N[C@]1(Cc2ccsc2)CCCCNC1)c1cccc(N)c1 | 4 |

C11H15NS (±1 kJ/mol)

| isomer | relative enthalpy (kJ/mol) |
| --- | --- |
| c1cc2c([nH]1)CC[C@@H]1CCC[C@H]1S2 | 0 |
| c1cc2c([nH]1)CC[C@@H]1CCC[C@@H]1S2 | 9 |

C11H14ClNO (±3 kJ/mol)

| isomer | relative enthalpy (kJ/mol) |
| --- | --- |
| CC(C)CC(=O)Nc1cccc(Cl)c1 | 0 |
| CC(C)c1cccc(NC(=O)CCl)c1 | 2 |
| CC(C)c1cccc(C(=O)NCCl)c1 | 2 |

C11H14O (±0.9 kJ/mol)

| isomer | relative enthalpy (kJ/mol) |
| --- | --- |
| C(=C/C1CC1)/C=C/C=C\[C@@H]1CO1 | 0 |
| C(/C=C\C1CC1)=C/C=C/[C@@H]1CO1 | 0 |
| C(=C/C=C/[C@@H]1CO1)/C=C/C1CC1 | 1 |
| C(=C/C1CC1)/C=C/C=C/[C@@H]1CO1 | 1 |